# Geometry, calculated (isolated molecules, Å, at the energy minimum)

30
C9H18N2O
N -0.0556 2.3129 1.8381
H 1.3223 0.1064 0.6938
H -1.4109 0.4649 -0.5714
H 0.1805 0.5079 2.8342
C -0.6074 2.8546 0.6023
H 1.7434 -2.8181 -1.4152
C 0.2277 0.0531 0.7223
C -0.2799 0.8781 1.9162
H 1.2648 0.3625 -1.9990
H 0.9920 2.3239 -0.7205
C -0.3302 0.6317 -0.5893
H -0.3434 0.4027 -2.7101
H -0.5482 2.5560 -1.5359
H -1.3578 0.7168 2.0083
H -0.3871 3.9215 0.5589
H -0.0739 -1.5899 2.0475
H 0.9412 2.4956 1.8601
C 0.2682 -1.5040 -1.9435
H -0.7319 -1.9196 -1.7805
H 0.5811 -1.7875 -2.9490
H -1.6946 2.7506 0.6565
H -1.8367 -2.3998 0.9388
N 1.2485 -2.0427 -1.0014
H 1.5772 -2.6500 0.9411
H 0.1309 -3.3760 0.2381
C 0.7248 -2.4489 0.2886
C -0.1600 -1.4062 0.9697
C -0.0855 2.1420 -0.6357
C 0.2363 0.0146 -1.8671
O -1.5360 -1.5532 0.6040
SMILES: O[C@H]1CNCC[C@@H]2CCNC[C@H]21

30
C9H18N2O
N 2.1706 -1.7768 -0.4009
H -1.3302 -1.2491 0.0903
C 1.3054 -1.9065 -1.5679
H 0.9341 1.8114 3.1004
H -0.2070 1.1789 -1.3102
H 1.8666 -2.3919 -2.3660
O 1.2715 1.5269 2.2484
C -1.3941 -0.4576 -0.6617
C 0.2140 0.8800 1.5404
H 1.5854 0.0531 -2.3702
H 0.4876 -2.5804 -1.2975
H 1.6993 0.9510 0.0470
C 1.4848 -1.0808 0.6782
N -2.2401 1.2214 1.0622
C 0.7476 -0.5707 -2.0434
C -2.4304 0.5812 -0.2302
H -3.4204 0.1234 -0.2140
H -2.4358 0.5614 1.8040
H -1.0427 2.4684 2.1923
H 0.6879 -1.7422 1.0336
H -0.1844 0.0620 2.1592
H -0.7247 2.5236 0.4712
C -0.0206 0.1656 -0.9402
H 3.0000 -1.2554 -0.6597
H -2.4619 1.3696 -0.9878
C 0.8755 0.2757 0.3016
C -0.9495 1.8466 1.2976
H -1.7626 -0.9324 -1.5759
H 2.1769 -0.9425 1.5086
H 0.0973 -0.7140 -2.9096
SMILES: O[C@H]1CNCC[C@@H]2CCNC[C@@H]21

30
C9H16ClFN2O
H -2.2283 0.4579 -2.1966
C 1.5180 0.1781 -1.4734
H 3.1531 -1.1946 -1.5112
H -0.4550 -1.1210 -1.9225
F 1.2809 0.0208 -2.8409
C 0.4335 0.5487 0.7399
H -3.5309 0.7666 -0.1923
Cl 0.3990 -2.1444 1.5530
H 3.1820 0.0470 0.6499
H -1.9513 -0.9527 1.1514
N -2.5319 0.6319 -0.1627
H -2.7287 -1.0710 -1.4351
C 0.1914 0.4372 -0.7769
N -0.7561 -0.6252 -1.0948
H -2.8676 0.3837 1.8737
C 2.5399 -0.8318 0.5318
H -1.6509 2.3433 0.6640
H 3.0758 -1.6842 0.9444
C 1.2745 -0.5817 1.3376
H 1.5372 -0.2981 2.3550
C -2.1147 -0.1723 -1.3040
C 2.2348 -1.0427 -0.9455
C -0.8308 0.8755 1.5489
H 1.6073 -1.9255 -1.0752
H 2.1537 1.0603 -1.3677
H -0.1807 1.4066 -1.1313
O -1.0988 2.2649 1.4552
C -2.1029 0.1253 1.1419
H -0.6207 0.6653 2.6002
H 1.0682 1.4322 0.8831
SMILES: O[C@H]1CNCN[C@H]2[C@@H]1[C@@H](Cl)CC[C@H]2F

15
C4H6ClFO3
C -0.3980 0.7789 -0.9269
O -0.1488 2.0178 -1.4656
C -0.1449 0.6866 0.5837
F 1.0270 1.3408 0.8610
C 0.8621 -1.1427 -0.4515
C 0.0772 -0.8014 0.8075
H 0.7606 2.2529 -1.2559
O -1.1348 -1.5122 0.7717
H 0.6409 -0.9768 1.7252
H 1.9346 -1.0596 -0.2823
O 0.4814 -0.1938 -1.4555
H 0.6121 -2.1467 -0.7857
H -1.7080 -1.1676 1.4628
Cl -1.4252 1.3878 1.5607
H -1.4362 0.5360 -1.1492
SMILES: O[C@H]1CO[C@H](O)[C@@]1(F)Cl

15
C4H6ClFO3
C 0.4619 0.9757 0.8489
F 0.3178 1.5372 -1.4352
H -2.0567 -0.7906 0.5367
O -0.9362 0.8936 0.9841
C 0.6826 0.5166 -0.6024
H -2.1655 0.5526 -0.6315
H -0.5718 -0.7841 -1.8066
H 0.7679 2.0093 0.9848
H 0.8979 -2.0759 -0.5113
O 0.0865 -1.7743 -0.0907
O 1.1435 0.2188 1.7854
H 0.8865 -0.7024 1.6612
C -0.3408 -0.6034 -0.7568
C -1.5014 -0.0093 0.0226
Cl 2.3279 0.0361 -0.9892
SMILES: O[C@H]1CO[C@@H](O)[C@@]1(F)Cl

32
C9H15N5O3
H -1.9317 1.4292 -2.3920
C -0.8182 1.7519 -0.5483
C 0.4313 -0.3592 -0.7987
H -1.7857 -0.0683 1.3180
H -1.4410 1.0467 2.6588
H 1.3157 1.4935 -0.0961
N 1.8405 -3.5751 0.4680
H 0.4185 0.5879 -2.7255
H -1.3740 2.9407 1.1258
H -2.1946 0.2068 -1.1578
H 0.0068 2.9041 -1.8941
C 2.4560 -1.2253 0.2213
N 0.5683 -3.5306 2.2422
N 1.7974 -2.3183 0.9418
C 0.3806 0.9432 0.0099
N 1.7941 -0.8317 -0.9882
O 0.1429 0.7390 1.4045
C -1.2621 0.8509 1.6059
N 1.1069 -4.2913 1.2527
H -3.3365 2.7573 0.0457
C 1.0070 -2.3117 2.0237
O -3.0743 1.9442 0.4814
H -0.1920 -1.0968 -0.2713
C -1.6821 1.9863 0.6922
H 1.8135 -1.5989 -1.6485
O -0.4549 3.0256 -1.0610
C -0.2644 0.0001 -2.1057
H 0.7790 -1.4252 2.5865
H 3.4631 -1.5594 -0.0091
H -0.5682 -0.8735 -2.6804
C -1.4392 0.8466 -1.6161
H 2.4973 -0.3886 0.9146
SMILES: O[C@H]1CO[C@H]2[C@H](NCn3cnnn3)CC[C@@]12O